Electron affinities of radicals (computed, isolated molecules, 298.15 K, machine-learned potential, ±0.6 kcal/mol)

radical: anion; electron affinity (kcal/mol)
[CH2]S(=O)(=O)C1C(=O)NC(=O)C1c1ccco1: [CH2-]S(=O)(=O)C1C(=O)NC(=O)C1c1ccco1; 65.7
CS(=O)(=O)[C]1C(=O)NC(=O)C1c1ccco1: CS(=O)(=O)[C-]1C(=O)NC(=O)C1c1ccco1; 78.5
CS(=O)(=O)C1[C](c2ccco2)C(=O)NC1=O: CS(=O)(=O)C1C(=O)NC(=O)[C-]1c1ccco1; 59.1